Effects of one substituent (computed, isolated molecules, 298.15 K, machine-learned potential, ±0.6 kcal/mol)

Addition of methanol to the carbonyl group with CO:

substituent	molecule	product	reaction enthalpy (kcal/mol)
methylsulfonyl	CS(=O)(=O)CC(=O)COS(C)(=O)=O	COC(O)(COS(C)(=O)=O)CS(C)(=O)=O	-14.0
acetoxy	CC(=O)OCC(=O)COS(C)(=O)=O	COC(O)(COC(C)=O)COS(C)(=O)=O	-13.9
methoxycarbonyl	COC(=O)CC(=O)COS(C)(=O)=O	COC(=O)CC(O)(COS(C)(=O)=O)OC	-11.5
methyl	CCC(=O)COS(C)(=O)=O	CCC(O)(COS(C)(=O)=O)OC	-10.4
benzyl	CS(=O)(=O)OCC(=O)CCc1ccccc1	COC(O)(CCc1ccccc1)COS(C)(=O)=O	-9.3

Bond dissociation enthalpy:

substituent	molecule	product	bond dissociation enthalpy (kcal/mol)
cyclopropyl	CC(=O)Oc1coc(C2CC2)n1	CC(=O)Oc1[c]oc(C2CC2)n1 + [H]	123.0
hydroxymethyl	CC(=O)Oc1coc(CO)n1	CC(=O)Oc1[c]oc(CO)n1 + [H]	123.2
chloro	CC(=O)Oc1coc(Cl)n1	CC(=O)Oc1[c]oc(Cl)n1 + [H]	123.2
methoxy	COc1nc(OC(C)=O)co1	COc1nc(OC(C)=O)[c]o1 + [H]	123.5
hydroxy	CC(=O)Oc1coc(O)n1	CC(=O)Oc1[c]oc(O)n1 + [H]	123.7